Isomers, computed (gas phase, 298.15 K):

C6H6F4 (±1.9 kJ/mol)

isomer                  enthalpy above the lowest of these (kJ/mol)
C#CC[C@@H](F)CC(F)(F)F  0.0
CC#C[C@@H](F)CC(F)(F)F  1.1

C7H11F3O2 (±0.9 kJ/mol)

isomer                          enthalpy above the lowest of these (kJ/mol)
O[C@@H]1CCC[C@H](C(F)(F)F)OC1   0.0
O[C@@H]1CCC[C@@H](C(F)(F)F)OC1  0.4

C4H6N2O2S2 (±1.9 kJ/mol)

isomer                   enthalpy above the lowest of these (kJ/mol)
CS(=O)(=O)c1nc(N)cs1     0.0
CS(=O)(=O)c1c[nH]c(S)n1  0.4
CO[C@@](O)(S)c1ncns1     2.1
CS(=O)(=O)c1ncc(S)[nH]1  6.9
CS(=O)(=O)c1nc(S)c[nH]1  8.3
CS(=O)(=O)c1cc(S)[nH]n1  56.2
OCSCc1nnsc1O             70.6
C#CNC(=S)NS(C)(=O)=O     158.0

C3H7NO3S (±0.8 kJ/mol)

isomer             enthalpy above the lowest of these (kJ/mol)
CS(=O)(=O)O/C=C\N  0.0
CS(=O)(=O)O/C=C/N  12.5

C4H6ClFO (±1.4 kJ/mol)

isomer                  enthalpy above the lowest of these (kJ/mol)
F[C@@H]1CO[C@@H](Cl)C1  0.0
O=C[C@@H](F)CCCl        9.8
F[C@@H](Cl)C[C@H]1CO1   93.3

C11H15FN2O4S2 (±4 kJ/mol)

isomer                                                enthalpy above the lowest of these (kJ/mol)
CO[C@H]1[C@@H](C(=O)c2c[nH]cc2F)SCC[C@@H]1S(N)(=O)=O  0.0
COc1cc(S(=O)(=O)[C@@H]2NCCO2)cc(F)c1SCN               91.9